Acidities, computed (isolated molecules, 298.15 K, from a machine-learned potential, ±0.02 eV)

NCCOP(=O)(O)O

ion formed: atom, deprotonation enthalpy (eV)
NCCOP(=O)([O-])O: O, 14.342

CS(=O)(=O)c1cccc2ccc(F)cc12

[CH2-]S(=O)(=O)c1cccc2ccc(F)cc12: C, 15.577